Bond dissociation enthalpies, computed (gas phase, 298.15 K, ±2 kJ/mol):

CC(C)CCCCCc1ccccc1

| bond | radicals formed | bond dissociation enthalpy (kJ/mol) |
| --- | --- | --- |
| C-C | [CH2]CCCC(C)C + benzyl radical ([CH2]c1ccccc1) | 323.0 |
| C-C | isopropyl radical (C[CH]C) + [CH2]CCCCc1ccccc1 | 364.4 |
| C-C | methyl radical ([CH3]) + C[CH]CCCCCc1ccccc1 | 368.1 |
| C-H | CC(C)CCCC[CH]c1ccccc1 + hydrogen atom ([H]) | 369.0 |
| C-C | [CH2]C(C)C + [CH2]CCCc1ccccc1 | 370.1 |
| C-C | [CH2]CC(C)C + [CH2]CCc1ccccc1 | 371.5 |
| C-C | [CH2]CCC(C)C + [CH2]Cc1ccccc1 | 374.5 |
| C-H | C[C](C)CCCCCc1ccccc1 + hydrogen atom ([H]) | 405.1 |
| C-H | CC(C)C[CH]CCCc1ccccc1 + hydrogen atom ([H]) | 409.4 |
| C-H | CC(C)CC[CH]CCc1ccccc1 + hydrogen atom ([H]) | 410.3 |
| C-H | CC(C)CCC[CH]Cc1ccccc1 + hydrogen atom ([H]) | 414.5 |
| C-H | CC(C)[CH]CCCCc1ccccc1 + hydrogen atom ([H]) | 414.8 |
| C-H | [CH2]C(C)CCCCCc1ccccc1 + hydrogen atom ([H]) | 425.5 |
| C-C | [CH2]CCCCC(C)C + phenyl radical ([c]1ccccc1) | 429.7 |
| C-H | CC(C)CCCCCc1[c]cccc1 + hydrogen atom ([H]) | 469.8 |
| C-H | CC(C)CCCCCc1c[c]ccc1 + hydrogen atom ([H]) | 470.2 |
| C-H | CC(C)CCCCCc1cc[c]cc1 + hydrogen atom ([H]) | 472.2 |

CC(C)(C)CC(=O)c1cccc(Br)c1

| bond | radicals formed | bond dissociation enthalpy (kJ/mol) |
| --- | --- | --- |
| C-C | tert-butyl radical (C[C](C)C) + [CH2]C(=O)c1cccc(Br)c1 | 337.1 |
| C-Br | CC(C)(C)CC(=O)c1c[c]ccc1 + bromine atom ([Br]) | 342.0 |
| C-C | [CH2]C(C)(C)C + O=[C]c1cccc(Br)c1 | 352.4 |
| C-C | methyl radical ([CH3]) + C[C](C)CC(=O)c1cccc(Br)c1 | 359.9 |
| C-H | CC(C)(C)[CH]C(=O)c1cccc(Br)c1 + hydrogen atom ([H]) | 385.9 |
| C-C | CC(C)(C)C[C]=O + Brc1c[c]ccc1 | 403.0 |
| C-H | [CH2]C(C)(C)CC(=O)c1cccc(Br)c1 + hydrogen atom ([H]) | 428.9 |
| C-H | CC(C)(C)CC(=O)c1[c]ccc(Br)c1 + hydrogen atom ([H]) | 469.2 |
| C-H | CC(C)(C)CC(=O)c1[c]c(Br)ccc1 + hydrogen atom ([H]) | 470.6 |
| C-H | CC(C)(C)CC(=O)c1c[c]cc(Br)c1 + hydrogen atom ([H]) | 471.7 |
| C-H | CC(C)(C)CC(=O)c1cc[c]c(Br)c1 + hydrogen atom ([H]) | 477.6 |